Enthalpies of isomers (calculated, isolated molecules, 298.15 K)

**C9H15NOS (±0.2 kcal/mol)**

isomer: ΔH relative to the lowest isomer listed (kcal/mol)
C1C[C@@H]2SC[C@H]3COCN[C@@]32C1: 34.0
C1C[C@@H]2SC[C@@H]3COCN[C@@]32C1: 5.6
C1C[C@@H]2SC[C@@H]3COCN[C@]32C1: 2.3
C1C[C@@H]2SC[C@H]3COCN[C@]32C1: 0.0

**C6H11NO4 (±0.5 kcal/mol)**

COC(=O)[C@@](N)(O)C[C@H]1CO1: 40.6
COC(=O)C[C@@](N)(O)[C@H]1CO1: 36.9
CC(=O)OC[C@@](N)(O)[C@H]1CO1: 34.7
CC(=O)CC[C@@](N)(O)C(=O)O: 0.0

**C8H8F3N7O2S (±0.3 kcal/mol)**

CN(c1nnsn1)[C@@H]([C@@H](O)c1nncnc1O)C(F)(F)F: 2.8
CN(c1nnsn1)[C@@H]([C@H](O)c1nncnc1O)C(F)(F)F: 0.0